Calculated enthalpies of isomers (isolated molecules, 298.15 K):

**C12H18N6O4S (±1 kcal/mol)**

| isomer | enthalpy above the lowest of these (kcal/mol) |
| --- | --- |
| CN[C@@H]1SC[C@H](CC(N)=O)[C@]1(C(=O)Nc1nnc[nH]1)C(=O)OC | 0.0 |
| COC(=O)Sc1ncc(NOC(=O)N[C@@H]2CC[C@@H]3NCN[C@@H]32)[nH]1 | 45.7 |
| COC(=O)C[C@@H](C)N(Cc1cn[nH]c1CO)Nc1nnc(S)o1 | 71.2 |
| CCOC[C@@](C)(CSC)c1nonc1C(=O)N(C)c1nnno1 | 127.4 |

**C5H8N2S (±0.4 kcal/mol)**

| isomer | enthalpy above the lowest of these (kcal/mol) |
| --- | --- |
| CCc1csc(N)n1 | 0.0 |
| CSc1c[nH]c(C)n1 | 4.1 |
| CSc1nc(C)c[nH]1 | 4.2 |
| Cc1csc(CN)n1 | 5.6 |
| CN(C)c1cscn1 | 16.9 |